Computed electron affinities of radicals (isolated molecules, 298.15 K, ±2 kJ/mol)

radical	anion	electron affinity (kJ/mol)
[NH]c1ccc(N2C=CC=CC2)cc1	[NH-]c1ccc(N2C=CC=CC2)cc1	158.9
[O]CCN1C=CC=CC1	[O-]CCN1C=CC=CC1	209.1
[C]#CC1C=CC(Br)C=C1	[C-]#CC1C=CC(Br)C=C1	318.6